Reaction enthalpies from bond strengths (computed, isolated molecules, 298.15 K, bond dissociation enthalpies in kcal/mol, ±0.5 kcal/mol):

CC(CF)CBr + Cl → CC(CCl)CBr + F
Broken: C-F in CC(CF)CBr 113.3, Cl-H in Cl 103.0
Formed: C-Cl in CC(CCl)CBr 85.5, F-H in F 136.3
ΔH = 216.3 - 221.8 = -5.5 kcal/mol

C=CN1CCC(C(=O)OC)C1 + [H][H] → C + C=CN1CCC(C(=O)O)C1
Broken: C-O in C=CN1CCC(C(=O)OC)C1 87.4, H-H in [H][H] 104.1
Formed: C-H in C 104.7, O-H in C=CN1CCC(C(=O)O)C1 109.2
ΔH = 191.5 - 213.9 = -22.4 kcal/mol